# Reaction enthalpies from bond strengths, calculated (isolated molecules, 298.15 K, bond dissociation enthalpies in kJ/mol, from a machine-learned potential, ±3 kJ/mol)

C#Cc1cccc(S(=O)(=O)NCCO)c1 + hydrogen sulfide (S) -> C#Cc1cccc(S(=O)(=O)NCS)c1 + methanol (CO)
Broken: C-C in C#Cc1cccc(S(=O)(=O)NCCO)c1 351, S-H in hydrogen sulfide (S) 380
Formed: C-S in C#Cc1cccc(S(=O)(=O)NCS)c1 290, C-H in methanol (CO) 402
ΔH = 731 - 692 = 39 kJ/mol

C#Cc1cccc(S(=O)(=O)NCN)c1 + hydrogen ([H][H]) -> C#Cc1cccc(S(=O)(=O)NC)c1 + ammonia (N)
Broken: C-N in C#Cc1cccc(S(=O)(=O)NCN)c1 350, H-H in hydrogen ([H][H]) 435
Formed: C-H in C#Cc1cccc(S(=O)(=O)NC)c1 401, N-H in ammonia (N) 449
ΔH = 785 - 850 = -65 kJ/mol